## Enthalpies of isomers of C6H7NO (calculated, gas phase, 298.15 K, from a machine-learned potential, ±0.8 kJ/mol)

{"isomer": "C#C/N=C\\C=C/OC", "enthalpy_above_the_lowest_of_these_kj_per_mol": 12.5}
{"isomer": "C#C/N=C/C=C\\OC", "enthalpy_above_the_lowest_of_these_kj_per_mol": 10.8}
{"isomer": "C#C/N=C\\C=C\\OC", "enthalpy_above_the_lowest_of_these_kj_per_mol": 0.5}
{"isomer": "C#C/N=C/C=C/OC", "enthalpy_above_the_lowest_of_these_kj_per_mol": 0.0}